## Geometry, computed (isolated molecules, Å, at the energy minimum)

16
C5H7NO3
O 0.569 2.430 1.417
H -2.086 -0.967 1.013
N 0.595 1.383 -0.698
H 1.422 -2.841 -1.299
H 0.360 -0.529 1.378
C -0.245 0.123 0.748
C 1.204 -1.000 -1.061
C 0.368 1.531 0.649
H -2.297 0.696 0.449
O 2.371 -0.757 -1.210
C 0.131 0.010 -0.763
H -0.723 -0.154 -1.420
O 0.685 -2.241 -1.126
C -1.712 0.052 1.104
H 1.221 1.880 -1.310
H -1.862 0.384 2.129
SMILES: C[C@@H]1C(=O)N[C@H]1C(=O)O

17
C5H8N2O2
H 1.728 -1.708 0.415
C 1.077 1.097 -0.957
C -0.876 -0.100 0.246
C -1.675 0.391 1.432
H 1.408 -0.580 -2.091
O 1.052 2.310 -0.872
H -1.372 0.128 -0.698
H -2.651 -0.091 1.451
H 0.990 0.707 1.131
C 0.644 0.240 0.211
H 1.663 0.942 -2.899
H -1.165 0.156 2.366
C -0.413 -1.562 0.320
N 0.910 -1.201 0.116
N 1.433 0.422 -2.073
O -0.936 -2.620 0.523
H -1.818 1.468 1.378
SMILES: C[C@@H]1C(=O)N[C@H]1C(N)=O

16
C5H8ClNO
H 0.052 1.744 0.980
C 1.149 1.156 -0.783
C 0.937 -0.201 1.409
H 2.047 1.692 -0.484
N -0.152 -1.020 1.277
H -1.803 0.239 0.767
C -1.146 -0.776 -0.996
H 0.595 1.784 -1.480
Cl -2.335 -2.098 -0.825
H -0.400 -1.892 1.715
O 1.959 -0.290 2.035
H 1.466 0.254 -1.304
H -1.569 -0.052 -1.688
H -0.250 -1.217 -1.421
C 0.328 0.835 0.448
C -0.876 -0.156 0.350
SMILES: C[C@@H]1C(=O)N[C@@H]1CCl

16
C5H8ClNO
H -0.425 2.041 1.183
C 0.797 -0.452 1.331
N 1.487 -0.387 0.149
C -0.513 -0.041 0.635
H -1.515 1.072 2.172
C -0.030 -0.855 -1.776
H 2.469 -0.458 -0.062
C -1.150 1.228 1.158
H -1.989 1.534 0.534
Cl 1.237 -0.861 -3.036
H -0.132 -1.878 -1.423
O 1.124 -0.703 2.459
H -1.226 -0.865 0.593
H -0.952 -0.531 -2.252
H 0.464 1.090 -1.014
C 0.353 0.067 -0.651
SMILES: C[C@@H]1C(=O)N[C@H]1CCl

16
C5H8FNO
C 0.934 1.448 0.020
C -1.411 -0.661 -0.673
F 0.712 2.805 -0.180
O -2.028 -1.451 -1.335
H 0.597 -2.605 0.082
H -1.835 1.408 -1.197
H 1.581 -1.470 1.005
H -0.879 -1.105 1.392
H 1.318 1.038 -0.911
H 1.338 -1.238 -0.732
C -0.396 -0.756 0.480
H 1.678 1.344 0.810
H -0.760 1.291 1.304
N -1.342 0.706 -0.671
C 0.859 -1.555 0.193
C -0.365 0.802 0.412
SMILES: C[C@@H]1C(=O)N[C@@H]1CF

13
C4H6ClNO
H -0.073 -1.234 1.360
H 0.206 2.383 0.238
N -0.855 -1.255 -0.633
H -1.483 -2.013 -0.842
C 0.237 1.435 0.772
H -0.711 1.314 1.296
C 0.213 -1.135 0.318
O -1.308 0.617 -1.999
Cl 1.562 -2.283 0.066
H 1.415 0.382 -0.722
C 0.464 0.301 -0.203
C -0.705 0.009 -1.160
H 1.037 1.481 1.509
SMILES: C[C@@H]1C(=O)N[C@H]1Cl